Computed vibrations (isolated molecules, harmonic)

CCCCO[C@@]12CNC[C@@H]1[C@@H]([N+](=O)[O-])[C@H](OC)C2, C12H22N2O4

Frequencies (harmonic, cm-1): 22, 31, 38, 51, 66, 83, 87, 117, 139, 164, 179, 185, 212, 225, 248, 253, 266, 328, 366, 372, 405, 418, 456, 493, 512, 576, 599, 614, 665, 723, 746, 763, 816, 834, 871, 891, 921, 932, 956, 959, 984, 989, 1000, 1026, 1033, 1044, 1075, 1094, 1109, 1123, 1131, 1151, 1153, 1157, 1185, 1188, 1194, 1196, 1211, 1221, 1249, 1258, 1261, 1284, 1286, 1297, 1299, 1312, 1322, 1329, 1331, 1358, 1378, 1393, 1396, 1411, 1419, 1425, 1437, 1446, 1480, 1490, 1497, 1503, 1504, 1508, 1508, 1516, 1517, 1525, 1531, 1610, 2966, 2983, 2993, 3006, 3024, 3025, 3028, 3037, 3042, 3056, 3056, 3066, 3091, 3093, 3099, 3107, 3112, 3118, 3126, 3129, 3148, 3550
Zero-point energy: 9.471 eV
Entropy at 298.15 K (vibrations below 60 cm^-1 counted as 60): 589.7 J/(mol K)
Rotational constants (GHz): 0.587, 0.224, 0.201

CCCCO[C@@]12CNC[C@@H]1[C@H]([N+](=O)[O-])[C@@H](OC)C2, C12H22N2O4

Frequencies (harmonic, cm-1): 16, 30, 46, 54, 65, 70, 93, 120, 146, 157, 185, 206, 224, 245, 255, 264, 271, 315, 354, 381, 393, 450, 472, 508, 527, 550, 576, 620, 697, 715, 755, 793, 823, 850, 857, 864, 868, 909, 962, 974, 982, 991, 1001, 1019, 1032, 1051, 1062, 1088, 1091, 1115, 1126, 1146, 1159, 1164, 1172, 1185, 1186, 1205, 1220, 1224, 1253, 1265, 1270, 1277, 1288, 1298, 1302, 1318, 1329, 1333, 1341, 1358, 1369, 1403, 1412, 1413, 1418, 1428, 1432, 1448, 1481, 1482, 1491, 1502, 1503, 1509, 1512, 1516, 1517, 1524, 1526, 1608, 2959, 2986, 2992, 3006, 3023, 3028, 3034, 3038, 3048, 3065, 3068, 3070, 3088, 3096, 3105, 3110, 3112, 3116, 3117, 3131, 3146, 3549
Zero-point energy: 9.478 eV
Entropy at 298.15 K (vibrations below 60 cm^-1 counted as 60): 586.7 J/(mol K)
Rotational constants (GHz): 0.593, 0.237, 0.225

CC(=O)O[C@@H]1C[C@@H]1Br, C5H7BrO2

Frequencies (harmonic, cm-1): 51, 62, 91, 164, 194, 280, 374, 417, 512, 597, 615, 674, 816, 817, 907, 988, 1011, 1049, 1070, 1077, 1087, 1120, 1170, 1228, 1264, 1302, 1399, 1416, 1481, 1484, 1487, 1817, 3066, 3142, 3152, 3184, 3194, 3216, 3250
Zero-point energy: 3.113 eV
Entropy at 298.15 K (vibrations below 60 cm^-1 counted as 60): 397.2 J/(mol K)
Rotational constants (GHz): 2.110, 0.995, 0.801

OCCc1ccnc2c1[C@@H](NC[C@H]1O[C@@H](S)CC[C@H]1NO)CC2, C16H25N3O3S

Frequencies (harmonic, cm-1): 15, 37, 51, 55, 67, 86, 95, 109, 131, 148, 168, 185, 198, 211, 216, 240, 250, 264, 275, 301, 307, 327, 334, 346, 357, 411, 432, 454, 483, 498, 520, 524, 557, 559, 580, 614, 630, 655, 708, 750, 765, 804, 805, 812, 823, 844, 855, 866, 880, 887, 924, 946, 961, 972, 977, 984, 988, 999, 1022, 1042, 1050, 1054, 1065, 1072, 1088, 1093, 1102, 1110, 1134, 1141, 1169, 1175, 1180, 1193, 1205, 1222, 1234, 1236, 1256, 1268, 1274, 1286, 1291, 1314, 1318, 1324, 1327, 1336, 1340, 1351, 1357, 1364, 1375, 1378, 1386, 1406, 1414, 1415, 1417, 1436, 1445, 1477, 1484, 1488, 1492, 1497, 1499, 1500, 1510, 1514, 1515, 1616, 1637, 2702, 2944, 2981, 2992, 3011, 3032, 3036, 3039, 3041, 3045, 3052, 3058, 3060, 3088, 3100, 3103, 3113, 3114, 3121, 3169, 3189, 3470, 3499, 3733, 3839
Zero-point energy: 11.138 eV
Entropy at 298.15 K (vibrations below 60 cm^-1 counted as 60): 648.1 J/(mol K)
Rotational constants (GHz): 0.393, 0.147, 0.125

CO[C@@H]1O[C@@H]1C1CCC1, C7H12O2

Frequencies (harmonic, cm-1): 45, 86, 117, 148, 183, 195, 308, 363, 412, 571, 594, 652, 782, 789, 823, 884, 916, 938, 960, 991, 1004, 1059, 1103, 1116, 1128, 1177, 1187, 1206, 1214, 1242, 1256, 1259, 1262, 1272, 1289, 1314, 1329, 1406, 1476, 1484, 1492, 1501, 1512, 1519, 1527, 3019, 3053, 3057, 3070, 3093, 3100, 3104, 3114, 3121, 3124, 3137, 3158
Zero-point energy: 4.974 eV
Entropy at 298.15 K (vibrations below 60 cm^-1 counted as 60): 397.5 J/(mol K)
Rotational constants (GHz): 3.835, 0.882, 0.812

C[Si](C)(C)Cc1nncc(C(N)=O)n1, C8H14N4OSi

Frequencies (harmonic, cm-1): 13, 38, 47, 74, 135, 145, 151, 156, 160, 167, 189, 197, 218, 226, 268, 301, 353, 377, 423, 492, 521, 605, 618, 622, 648, 679, 682, 692, 708, 718, 746, 761, 800, 823, 834, 871, 878, 879, 951, 954, 1025, 1060, 1096, 1112, 1173, 1202, 1228, 1291, 1293, 1301, 1365, 1395, 1435, 1456, 1456, 1458, 1462, 1470, 1470, 1475, 1569, 1590, 1612, 1774, 3028, 3028, 3030, 3058, 3110, 3112, 3113, 3113, 3114, 3117, 3122, 3231, 3595, 3741
Zero-point energy: 5.976 eV
Entropy at 298.15 K (vibrations below 60 cm^-1 counted as 60): 539.1 J/(mol K)
Rotational constants (GHz): 1.121, 0.352, 0.301